**Bonds broken and formed, computed (isolated molecules, 298.15 K, bond dissociation enthalpies in kJ/mol, ±2 kJ/mol)**

O=C(O)C1CC(=O)N([N+](=O)[O-])C1 + hydrogen, [H][H] → O=C1CC(C(=O)O)CN1 + O=[NH+][O-]
Broken: N-N in O=C(O)C1CC(=O)N([N+](=O)[O-])C1 191, H-H in hydrogen, [H][H] 435
Formed: N-H in O=C1CC(C(=O)O)CN1 452, N-H in O=[NH+][O-] 294
ΔH = 626 - 746 = -120 kJ/mol